**Calculated geometry of OCc1cscc1F, C5H5FOS (gas phase, Å, at the energy minimum)**

Rotational constants (GHz): 2.493, 1.475, 0.938

13
OCc1cscc1F
O -0.84 -2.33 -0.28
C -0.11 -1.28 -0.89
C 0.07 -0.09 0.02
C -0.14 -0.08 1.37
S 0.18 1.45 2.06
C 0.60 2.13 0.55
C 0.49 1.19 -0.42
F 0.75 1.42 -1.72
H -1.74 -2.02 -0.14
H -0.58 -0.96 -1.82
H 0.86 -1.70 -1.14
H -0.45 -0.91 1.98
H 0.90 3.16 0.44